# Heats of reaction, computed (gas phase, 298.15 K, ±3 kJ/mol)

reaction                                                                                     type                                                            ΔH (kJ/mol)
Nc1[nH]c(F)cc1[N+](=O)[O-] + water (O) ⇌ Nc1ccc(F)[nH]1 + nitric acid (O[N+](=O)[O-])        reverse of the nitration of the aromatic ring with nitric acid  144.4
O=Cc1ccc(O)[nH]1 + hydrogen ([H][H]) ⇌ OCc1ccc(O)[nH]1                                       reverse of the loss of hydrogen from the alcohol                -39.9
O=[N+]([O-])c1cc(O)[nH]c1F + water (O) ⇌ Oc1ccc(F)[nH]1 + nitric acid (O[N+](=O)[O-])        reverse of the nitration of the aromatic ring with nitric acid  115.2
Oc1cc(Cl)c(O)[nH]1 + hydrogen chloride (Cl) ⇌ Oc1ccc(O)[nH]1 + chlorine (ClCl)               reverse of the chlorination of the aromatic ring                117.3
Oc1[nH]c(S)cc1Cl + hydrogen chloride (Cl) ⇌ Oc1ccc(S)[nH]1 + chlorine (ClCl)                 reverse of the chlorination of the aromatic ring                116.4
Sc1[nH]c(Cl)cc1Cl + hydrogen chloride (Cl) ⇌ Sc1ccc(Cl)[nH]1 + chlorine (ClCl)               reverse of the chlorination of the aromatic ring                111.1
Sc1cc(Cl)c(S)[nH]1 + hydrogen chloride (Cl) ⇌ Sc1ccc(S)[nH]1 + chlorine (ClCl)               reverse of the chlorination of the aromatic ring                112.0
C#CCc1cc([N+](=O)[O-])[nH]n1 + water (O) ⇌ C#CCc1cc[nH]n1 + nitric acid (O[N+](=O)[O-])      reverse of the nitration of the aromatic ring with nitric acid  110.3
C#CCc1cc([N+](=O)[O-])n[nH]1 + water (O) ⇌ C#CCc1ccn[nH]1 + nitric acid (O[N+](=O)[O-])      reverse of the nitration of the aromatic ring with nitric acid  112.4
C=Cc1cc(F)[nH]n1 ⇌ C#Cc1cc(F)[nH]n1 + hydrogen ([H][H])                                      reverse of the hydrogenation of the C#C bond to C=C             184.1
C#Cc1[nH]nc(F)c1[N+](=O)[O-] + water (O) ⇌ C#Cc1cc(F)n[nH]1 + nitric acid (O[N+](=O)[O-])    reverse of the nitration of the aromatic ring with nitric acid  89.4
C=C(C)c1cc([N+](=O)[O-])[nH]n1 + water (O) ⇌ C=C(C)c1cc[nH]n1 + nitric acid (O[N+](=O)[O-])  reverse of the nitration of the aromatic ring with nitric acid  110.8